Calculated conformers (gas phase, atoms numbered as in the SMILES, hydrogens last, machine-learned potential, ±0.1 kcal/mol)

C[C@H](C/N=C\[C@H]1CCC[C@H]([N+](=O)[O-])CO1)c1nnco1:

| conformer | shape | energy above the lowest (kcal/mol) |
| --- | --- | --- |
| 1 | C1-C2-C3-N4 -54°; C2-C3-N4-C5 -127°; N4-C5-C6-C7 165°; C9-C10-N11-O12 -43°; C1-C2-C16-N17 141° | 0.00 |
| 2 | C1-C2-C3-N4 -52°; C2-C3-N4-C5 -118°; N4-C5-C6-C7 122°; C9-C10-N11-O12 -56°; C1-C2-C16-N17 147° | 0.12 |
| 3 | C1-C2-C3-N4 62°; C2-C3-N4-C5 144°; N4-C5-C6-C7 73°; C9-C10-N11-O12 -83°; C1-C2-C16-N17 -123° | 0.65 |
| 4 | C1-C2-C3-N4 61°; C2-C3-N4-C5 102°; N4-C5-C6-C7 82°; C9-C10-N11-O12 -84°; C1-C2-C16-N17 -129° | 1.13 |
| 5 | C1-C2-C3-N4 63°; C2-C3-N4-C5 -149°; N4-C5-C6-C7 175°; C9-C10-N11-O12 89°; C1-C2-C16-N17 -122° | 1.43 |

CSc1ccc(S(C)(=O)=O)cc1NC(N)=O:

| conformer | shape | energy above the lowest (kcal/mol) |
| --- | --- | --- |
| 1 | C1-S2-C3-C4 103°; C5-C6-S7-C8 -104°; C11-C12-N13-C14 -29°; C12-N13-C14-N15 -177°; N13-C14-N15-H27 -168° | 0.00 |
| 2 | C1-S2-C3-C4 -97°; C5-C6-S7-C8 -105°; C11-C12-N13-C14 -6°; C12-N13-C14-N15 -176°; N13-C14-N15-H27 169° | 0.60 |
| 3 | C1-S2-C3-C4 -102°; C5-C6-S7-C8 105°; C11-C12-N13-C14 17°; C12-N13-C14-N15 -177°; N13-C14-N15-H27 -22° | 0.70 |

O=C(/C=C\C1CC1)OCO:

| conformer | shape | energy above the lowest (kcal/mol) |
| --- | --- | --- |
| 1 | O1-C2-C3-C4 3°; C3-C4-C5-C6 -146°; O1-C2-O8-C9 -2°; C2-O8-C9-O10 68°; O8-C9-O10-H20 -73°; hydrogen bond O10-H···O1 2.20 Å | 0.00 |
| 2 | O1-C2-C3-C4 -174°; C3-C4-C5-C6 -148°; O1-C2-O8-C9 -2°; C2-O8-C9-O10 69°; O8-C9-O10-H20 -73°; hydrogen bond O10-H···O1 2.19 Å | 1.43 |
| 3 | O1-C2-C3-C4 -1°; C3-C4-C5-C6 146°; O1-C2-O8-C9 0°; C2-O8-C9-O10 177°; O8-C9-O10-H20 68° | 3.73 |
| 4 | O1-C2-C3-C4 1°; C3-C4-C5-C6 36°; O1-C2-O8-C9 -2°; C2-O8-C9-O10 69°; O8-C9-O10-H20 -73°; hydrogen bond O10-H···O1 2.20 Å | 4.41 |

N[C@](O)(Cc1ccco1)c1ccc(Cl)cc1:

| conformer | shape | energy above the lowest (kcal/mol) |
| --- | --- | --- |
| 1 | H17-N1-C2-O3 67°; N1-C2-O3-H19 -77°; N1-C2-C4-C5 57°; C2-C4-C5-C6 -109°; N1-C2-C10-C11 -146° | 0.00 |
| 2 | H17-N1-C2-O3 -50°; N1-C2-O3-H19 -71°; N1-C2-C4-C5 66°; C2-C4-C5-C6 94°; N1-C2-C10-C11 -143° | 0.36 |
| 3 | H17-N1-C2-O3 -63°; N1-C2-O3-H19 -156°; N1-C2-C4-C5 -176°; C2-C4-C5-C6 110°; N1-C2-C10-C11 49° | 0.57 |
| 4 | H17-N1-C2-O3 157°; N1-C2-O3-H19 -33°; N1-C2-C4-C5 -70°; C2-C4-C5-C6 -107°; N1-C2-C10-C11 42° | 1.29 |
| 5 | H17-N1-C2-O3 -71°; N1-C2-O3-H19 64°; N1-C2-C4-C5 -69°; C2-C4-C5-C6 82°; N1-C2-C10-C11 -152° | 1.97 |

CC(=O)OCSSCCl:

| conformer | shape | energy above the lowest (kcal/mol) |
| --- | --- | --- |
| 1 | C1-C2-O4-C5 177°; C2-O4-C5-S6 -76°; O4-C5-S6-S7 -83°; C5-S6-S7-C8 -93°; S6-S7-C8-Cl9 73° | 0.00 |
| 2 | C1-C2-O4-C5 177°; C2-O4-C5-S6 -86°; O4-C5-S6-S7 119°; C5-S6-S7-C8 -91°; S6-S7-C8-Cl9 -64° | 0.57 |
| 3 | C1-C2-O4-C5 178°; C2-O4-C5-S6 173°; O4-C5-S6-S7 72°; C5-S6-S7-C8 -87°; S6-S7-C8-Cl9 -72° | 1.51 |
| 4 | C1-C2-O4-C5 178°; C2-O4-C5-S6 -163°; O4-C5-S6-S7 86°; C5-S6-S7-C8 -84°; S6-S7-C8-Cl9 96° | 1.55 |
| 5 | C1-C2-O4-C5 -177°; C2-O4-C5-S6 179°; O4-C5-S6-S7 -74°; C5-S6-S7-C8 -93°; S6-S7-C8-Cl9 74° | 1.63 |

FC(F)[C@H]1C=CCC[C@H]1c1cccs1:

| conformer | shape | energy above the lowest (kcal/mol) |
| --- | --- | --- |
| 1 | F1-C2-C4-C5 176°; C8-C9-C10-C11 -113° | 0.00 |
| 2 | F1-C2-C4-C5 -60°; C8-C9-C10-C11 -152° | 0.96 |
| 3 | F1-C2-C4-C5 42°; C8-C9-C10-C11 -154° | 2.66 |
| 4 | F1-C2-C4-C5 -45°; C8-C9-C10-C11 73° | 2.77 |
| 5 | F1-C2-C4-C5 162°; C8-C9-C10-C11 28° | 3.27 |